# Computed electron affinities of radicals (gas phase, 298.15 K, ±0.03 eV)

| radical | anion | electron affinity (eV) |
| --- | --- | --- |
| CCc1cccc(C(=O)O[CH]C(=O)OC)c1 | CCc1cccc(C(=O)O[CH-]C(=O)OC)c1 | 1.880 |
| CCc1cccc(C(=O)O[CH]C(N)=O)c1 | CCc1cccc(C(=O)O[CH-]C(N)=O)c1 | 1.751 |
| CCc1cccc(C(=O)OCC([NH])=O)c1 | CCc1cccc(C(=O)OCC([NH-])=O)c1 | 3.192 |
| CCc1cccc(C(=O)O[CH]C=O)c1 | CCc1cccc(C(=O)O[CH-]C=O)c1 | 2.093 |
| CCc1cccc(C(=O)OCC[NH])c1 | CCc1cccc(C(=O)OCC[NH-])c1 | 1.094 |